## Calculated conformers of CS(=O)(=O)[C@H](Br)CCc1ccc(C(F)(F)F)cc1 (isolated molecules, atoms numbered as in the SMILES, hydrogens last, ±0.004 eV)

| conformer | shape | energy above the lowest (eV) |
| --- | --- | --- |
| 1 | C1-S2-C5-Br6 -57°; S2-C5-C7-C8 -173°; C5-C7-C8-C9 56°; C7-C8-C9-C10 -108°; C11-C12-C13-F14 -160° | 0.000 |
| 2 | C1-S2-C5-Br6 62°; S2-C5-C7-C8 -168°; C5-C7-C8-C9 57°; C7-C8-C9-C10 -107°; C11-C12-C13-F14 -92° | 0.044 |
| 3 | C1-S2-C5-Br6 -55°; S2-C5-C7-C8 -169°; C5-C7-C8-C9 -180°; C7-C8-C9-C10 98°; C11-C12-C13-F14 -64° | 0.066 |
| 4 | C1-S2-C5-Br6 -64°; S2-C5-C7-C8 62°; C5-C7-C8-C9 173°; C7-C8-C9-C10 -94°; C11-C12-C13-F14 -152° | 0.074 |
| 5 | C1-S2-C5-Br6 63°; S2-C5-C7-C8 -70°; C5-C7-C8-C9 -57°; C7-C8-C9-C10 -73°; C11-C12-C13-F14 -30° | 0.084 |